Vibrations (calculated, gas phase, harmonic)

[N-]=[N+]=CC(=O)Cc1ccc(F)cc1, C9H7FN2O:

Harmonic vibrations (cm^-1): 16, 29, 52, 113, 142, 169, 273, 324, 383, 420, 423, 447, 454, 466, 520, 565, 623, 647, 701, 737, 802, 832, 850, 870, 908, 957, 963, 984, 1036, 1098, 1121, 1160, 1179, 1223, 1234, 1266, 1300, 1321, 1342, 1405, 1450, 1481, 1552, 1644, 1658, 1708, 2168, 3061, 3122, 3179, 3188, 3216, 3217, 3266
Zero-point energy: 378.4 kJ/mol
Entropy at 298.15 K (vibrations below 60 cm^-1 counted as 60): 448.0 J/(mol K)
Rotational constants (GHz): 1.735, 0.373, 0.365

CC(=O)c1c(C(=O)Nc2nnn[nH]2)ccc2ncnnc12, C11H8N8O2:

Harmonic vibrations (cm^-1): 29, 50, 53, 69, 92, 104, 111, 124, 175, 185, 198, 215, 256, 324, 357, 366, 382, 399, 429, 446, 521, 529, 554, 584, 616, 641, 672, 693, 713, 722, 739, 752, 765, 778, 838, 861, 874, 894, 954, 973, 983, 1006, 1007, 1024, 1042, 1046, 1060, 1083, 1119, 1154, 1160, 1181, 1238, 1250, 1282, 1304, 1321, 1354, 1393, 1407, 1424, 1451, 1466, 1470, 1484, 1521, 1553, 1574, 1605, 1647, 1649, 1720, 1755, 3044, 3128, 3171, 3209, 3213, 3222, 3492, 3639
Zero-point energy: 531.6 kJ/mol
Entropy at 298.15 K (vibrations below 60 cm^-1 counted as 60): 554.9 J/(mol K)
Rotational constants (GHz): 0.830, 0.170, 0.149

O=[N+]([O-])CNc1cccnc1Cl, C6H6ClN3O2:

Harmonic vibrations (cm^-1): 40, 43, 62, 136, 197, 241, 313, 336, 416, 434, 459, 502, 540, 566, 572, 615, 709, 733, 751, 806, 835, 882, 928, 986, 1056, 1087, 1093, 1161, 1196, 1238, 1292, 1304, 1337, 1364, 1402, 1437, 1487, 1498, 1545, 1622, 1630, 1639, 3111, 3177, 3193, 3201, 3220, 3614
Zero-point energy: 335.0 kJ/mol
Entropy at 298.15 K (vibrations below 60 cm^-1 counted as 60): 430.2 J/(mol K)
Rotational constants (GHz): 1.305, 0.579, 0.445

Nc1ccc(C/C(O)=C/Cc2ccccc2)cc1, C16H17NO:

Harmonic vibrations (cm^-1): 11, 18, 31, 38, 60, 84, 157, 185, 222, 263, 282, 296, 330, 342, 361, 401, 411, 417, 420, 478, 494, 517, 560, 607, 623, 628, 652, 661, 711, 728, 759, 782, 808, 828, 835, 846, 859, 861, 866, 924, 937, 959, 973, 978, 988, 1003, 1018, 1034, 1050, 1079, 1094, 1099, 1143, 1170, 1177, 1191, 1197, 1199, 1224, 1228, 1231, 1294, 1306, 1315, 1337, 1339, 1354, 1362, 1366, 1391, 1469, 1479, 1484, 1490, 1531, 1558, 1632, 1632, 1652, 1657, 1675, 1761, 3034, 3047, 3094, 3099, 3165, 3165, 3168, 3169, 3180, 3183, 3183, 3184, 3191, 3204, 3568, 3670, 3795
Zero-point energy: 768.7 kJ/mol
Entropy at 298.15 K (vibrations below 60 cm^-1 counted as 60): 541.9 J/(mol K)
Rotational constants (GHz): 0.755, 0.206, 0.171

Nc1ccc(C/C(O)=C\Cc2ccccc2)cc1, C16H17NO:

Harmonic vibrations (cm^-1): 12, 25, 44, 58, 70, 94, 142, 206, 219, 263, 269, 310, 333, 361, 394, 410, 414, 415, 449, 465, 470, 511, 553, 592, 618, 630, 649, 651, 711, 721, 760, 798, 803, 823, 832, 843, 860, 861, 866, 918, 928, 948, 973, 979, 988, 1006, 1018, 1035, 1049, 1092, 1097, 1106, 1143, 1154, 1171, 1199, 1200, 1204, 1224, 1229, 1232, 1274, 1303, 1311, 1332, 1341, 1349, 1361, 1366, 1437, 1472, 1480, 1486, 1490, 1532, 1558, 1632, 1632, 1652, 1657, 1675, 1735, 3034, 3058, 3086, 3110, 3128, 3164, 3166, 3168, 3176, 3181, 3185, 3187, 3193, 3203, 3564, 3666, 3815
Zero-point energy: 769.0 kJ/mol
Entropy at 298.15 K (vibrations below 60 cm^-1 counted as 60): 537.3 J/(mol K)
Rotational constants (GHz): 0.492, 0.345, 0.234

O/C(=C\[SiH3])Cc1ccco1, C7H10O2Si:

Harmonic vibrations (cm^-1): 44, 58, 70, 103, 147, 199, 269, 322, 374, 492, 520, 548, 611, 615, 671, 672, 748, 772, 796, 817, 829, 879, 900, 919, 936, 954, 966, 970, 989, 1031, 1106, 1118, 1176, 1200, 1243, 1281, 1292, 1335, 1409, 1429, 1462, 1551, 1650, 1683, 2198, 2251, 2256, 3050, 3096, 3163, 3257, 3268, 3292, 3778
Zero-point energy: 399.3 kJ/mol
Entropy at 298.15 K (vibrations below 60 cm^-1 counted as 60): 429.9 J/(mol K)
Rotational constants (GHz): 2.109, 0.611, 0.530